Bond lengths and angles (computed, isolated molecules, atoms numbered as in the SMILES, hydrogens last)

CC(C)CN(C=O)COC(F)(F)F

bond: length (Å)
- C1-C2: 1.523
- C2-C3: 1.522
- C2-C4: 1.525
- C4-N5: 1.458
- N5-C6: 1.368
- C6=O7: 1.209
- N5-C8: 1.409
- C8-O9: 1.452
- O9-C10: 1.338
- C10-F11: 1.341
- C10-F12: 1.318
- C10-F13: 1.340

angle: value (degrees)
- C1-C2-C3: 111.1
- C1-C2-C4: 109.1
- C3-C2-C4: 111.3
- C2-C4-N5: 113.3
- C4-N5-C6: 120.7
- C4-N5-C8: 118.9
- C6-N5-C8: 119.8
- N5-C6-O7: 124.8
- N5-C8-O9: 108.5
- C8-O9-C10: 114.9
- O9-C10-F11: 112.4
- O9-C10-F12: 108.8
- O9-C10-F13: 112.4
- F11-C10-F12: 108.3

FC(F)(F)OC(=S)CBr

bond: length (Å)
- F1-C2: 1.321
- C2-F3: 1.319
- C2-F4: 1.318
- C2-O5: 1.373
- O5-C6: 1.367
- C6=S7: 1.610
- C6-C8: 1.495
- C8-Br9: 1.943

angle: value (degrees)
- F1-C2-F3: 109.2
- F1-C2-F4: 108.6
- F1-C2-O5: 112.1
- F3-C2-F4: 108.8
- F3-C2-O5: 112.1
- F4-C2-O5: 105.9
- C2-O5-C6: 121.5
- O5-C6-S7: 127.6
- O5-C6-C8: 107.9
- S7-C6-C8: 124.5
- C6-C8-Br9: 109.7

C#C[C@H]1CCN(S(C)(=O)=O)C(=O)C1

bond: length (Å)
- C1#C2: 1.205
- C2-C3: 1.465
- C3-C4: 1.528
- C4-C5: 1.513
- C5-N6: 1.478
- N6-S7: 1.689
- S7-C8: 1.758
- S7=O9: 1.428
- S7=O10: 1.420
- N6-C11: 1.391
- C11=O12: 1.212
- C11-C13: 1.513
- C13-C3: 1.527

angle: value (degrees)
- C1-C2-C3: 178.1
- C2-C3-C4: 111.4
- C2-C3-C13: 111.0
- C4-C3-C13: 107.7
- C3-C4-C5: 110.8
- C4-C5-N6: 111.3
- C5-N6-S7: 117.2
- C5-N6-C11: 123.9
- S7-N6-C11: 118.2
- N6-S7-C8: 104.4
- N6-S7-O9: 104.4
- N6-S7-O10: 108.7
- C8-S7-O9: 108.2
- C8-S7-O10: 109.4

CSc1cc(C=O)c(Br)nn1

bond: length (Å)
- C1-S2: 1.797
- S2-C3: 1.746
- C3:C4: 1.405
- C4:C5: 1.372
- C5-C6: 1.493
- C6=O7: 1.208
- C5:C8: 1.407
- C8-Br9: 1.888
- C8:N10: 1.313
- N10:N11: 1.341
- N11:C3: 1.329

angle: value (degrees)
- C1-S2-C3: 100.9
- S2-C3-C4: 118.3
- S2-C3-N11: 119.0
- C4-C3-N11: 122.7
- C3-C4-C5: 117.9
- C4-C5-C6: 119.5
- C4-C5-C8: 116.0
- C6-C5-C8: 124.6
- C5-C6-O7: 121.7
- C5-C8-Br9: 121.0
- C5-C8-N10: 124.3
- Br9-C8-N10: 114.7
- C8-N10-N11: 119.5
- N10-N11-C3: 119.6

CC(=O)N[C@H]1[C@H](C(C)=O)CC[C@H]1O

bond: length (Å)
- C1-C2: 1.509
- C2=O3: 1.228
- C2-N4: 1.349
- N4-C5: 1.453
- C5-C6: 1.526
- C6-C7: 1.507
- C7-C8: 1.505
- C7=O9: 1.217
- C6-C10: 1.542
- C10-C11: 1.548
- C11-C12: 1.529
- C12-O13: 1.411
- C12-C5: 1.532

angle: value (degrees)
- C1-C2-O3: 120.3
- C1-C2-N4: 115.0
- O3-C2-N4: 124.7
- C2-N4-C5: 129.3
- N4-C5-C6: 112.7
- N4-C5-C12: 119.0
- C6-C5-C12: 101.8
- C5-C6-C7: 114.4
- C5-C6-C10: 103.1
- C7-C6-C10: 114.8
- C6-C7-C8: 116.9
- C6-C7-O9: 121.5
- C8-C7-O9: 121.6
- C6-C10-C11: 104.7

CC(=O)N[C@@H]1[C@H](C(C)=O)CC[C@H]1O

bond: length (Å)
- C1-C2: 1.506
- C2=O3: 1.229
- C2-N4: 1.346
- N4-C5: 1.448
- C5-C6: 1.549
- C6-C7: 1.512
- C7-C8: 1.502
- C7=O9: 1.217
- C6-C10: 1.541
- C10-C11: 1.523
- C11-C12: 1.521
- C12-O13: 1.403
- C12-C5: 1.557

angle: value (degrees)
- C1-C2-O3: 121.7
- C1-C2-N4: 116.4
- O3-C2-N4: 121.9
- C2-N4-C5: 119.5
- N4-C5-C6: 113.8
- N4-C5-C12: 112.0
- C6-C5-C12: 105.2
- C5-C6-C7: 118.7
- C5-C6-C10: 104.1
- C7-C6-C10: 111.2
- C6-C7-C8: 116.5
- C6-C7-O9: 122.1
- C8-C7-O9: 121.4
- C6-C10-C11: 102.1